Computed tautomeric equilibria (gas phase, 298.15 K, machine-learned potential, ±2 kJ/mol)

| tautomer A | tautomer B | ΔH (A to B) (kJ/mol) | ΔG (A to B) (kJ/mol) |
| --- | --- | --- | --- |
| NC(=O)C(N)C(=O)OCC=O | NC(=O)C(N)=C(O)OC=CO | 71.3 | 72.9 |
| NC(=O)C(N)C(=O)OCC=O | N=C(O)C(N)C(=O)OC=CO | 90.8 | 91.9 |
| NC(=O)C(N)C(=O)OCC=O | N=C(C(=O)OCC=O)C(N)O | 102.7 | 97.4 |
| NC(=O)C(N)C(=O)OCC=O | N=C(C(N)=O)C(O)OC=CO | 99.4 | 101.2 |
| NC(=O)C(N)C(=O)OCCc1ccccc1 | NC(=O)C(N)=C(O)OCCc1ccccc1 | 35.0 | 35.8 |
| NC(=O)C(N)C(=O)OCCc1ccccc1 | N=C(C(N)=O)C(O)OCCc1ccccc1 | 77.1 | 77.7 |
| NC(=O)C(N)C(=O)OCCc1ccccc1 | N=C(C(=O)OCCc1ccccc1)C(N)O | 93.0 | 94.1 |
| NC(=O)C(N)C(=O)OCCc1ccccc1 | NC(O)=C(N)C(=O)OCCc1ccccc1 | 21.5 | 23.3 |
| NC(=O)C(N)C(=O)OCCl | N=C(C(=O)OCCl)C(N)O | 97.8 | 98.4 |
| NC(=O)C(N)C(=O)OCCl | NC(O)=C(N)C(=O)OCCl | 24.4 | 26.7 |
| NC(=O)C(N)C(=O)OCCl | N=C(O)C(=N)C(O)OCCl | 112.4 | 115.9 |
| NC(=O)C(N)C(=O)OCCl | N=C(O)C(N)C(=O)OCCl | 59.7 | 61.1 |